# Reaction energies, calculated (isolated molecules, 298.15 K, ±1.8 to 4 kJ/mol)

reaction: type | heat of reaction (kJ/mol) | ΔG (kJ/mol) | log10 K
- C#CCC(N=O)c1cc([N+](=O)[O-])cs1 + water, O -> C#CCC(N=O)c1cccs1 + nitric acid, O[N+](=O)[O-]: reverse of the nitration of the aromatic ring with nitric acid | 117.1 | 110.2 | -19.3
- C=CCC(N=O)c1cccs1 -> C#CCC(N=O)c1cccs1 + hydrogen, [H][H]: reverse of the hydrogenation of the C#C bond to C=C | 172.0 | 134.8 | -23.6
- C#CCCN=O + 2-methylthiophene, Cc1cccs1 -> C#CCC(N=O)c1cccs1 + methane, C: reverse of the exchange of groups with methane | -14.2 | -4.3 | 0.7
- C#CCC(N=O)c1cc(Cl)cs1 + hydrogen chloride, Cl -> C#CCC(N=O)c1cccs1 + chlorine, ClCl: reverse of the chlorination of the aromatic ring | 113.7 | 111.2 | -19.5
- COC(=O)c1nc(O)sc1Cl + hydrogen chloride, Cl -> COC(=O)c1csc(O)n1 + chlorine, ClCl: reverse of the chlorination of the aromatic ring | 91.9 | 89.6 | -15.7
- COC(=O)c1nc(O)sc1[N+](=O)[O-] + water, O -> COC(=O)c1csc(O)n1 + nitric acid, O[N+](=O)[O-]: reverse of the nitration of the aromatic ring with nitric acid | 79.1 | 73.6 | -12.9
- methanol, CO + O=C(O)c1csc(O)n1 -> COC(=O)c1csc(O)n1 + water, O: reverse of the hydrolysis of the C(=O)-O bond | -18.4 | -14.4 | 2.5
- O=C(OCCl)c1csc(O)n1 + hydrogen chloride, Cl -> COC(=O)c1csc(O)n1 + chlorine, ClCl: reverse of the chlorination of a saturated carbon | 116.9 | 113.4 | -19.9
- CCC(O)c1cccc(N(C)C)c1 -> CCC(=O)c1cccc(N(C)C)c1 + hydrogen, [H][H]: reverse of the hydrogenation of the C=O bond | 50.0 | 13.2 | -2.3
- CCC(=O)c1cc(N(C)C)ccc1Cl + hydrogen chloride, Cl -> CCC(=O)c1cccc(N(C)C)c1 + chlorine, ClCl: reverse of the chlorination of the aromatic ring | 104.5 | 101.8 | -17.8
- propane, CCC + CN(C)c1cccc(C=O)c1 -> CCC(=O)c1cccc(N(C)C)c1 + methane, C: reverse of the exchange of groups with methane | -36.0 | -28.5 | 5.0
- CCC(O)(O)c1cccc(N(C)C)c1 -> CCC(=O)c1cccc(N(C)C)c1 + water, O: reverse of the hydration of the carbonyl group | 11.6 | -38.3 | 6.7
- [N-]=[N+]=NC1CC=CCC1S -> [N-]=[N+]=NC=CS + 1,3-butadiene, C=CC=C: reverse of the Diels-Alder reaction with 1,3-butadiene | 158.2 | 95.6 | -16.8
- [N-]=[N+]=NCC(S)Br -> [N-]=[N+]=NC=CS + hydrogen bromide, Br: reverse of the addition of hydrogen bromide to the C=C bond | 38.8 | -6.5 | 1.1
- [N-]=[N+]=NCCS -> [N-]=[N+]=NC=CS + hydrogen, [H][H]: reverse of the hydrogenation of the C=C bond | 103.6 | 67.8 | -11.9
- [N-]=[N+]=NC(Br)C(S)Br -> [N-]=[N+]=NC=CS + bromine, BrBr: reverse of the addition of bromine to the C=C bond | 84.4 | 35.6 | -6.2
- CC(C)C1CCC(Cl)CC1N + hydrogen chloride, Cl -> CC(C)C1CCCCC1N + chlorine, ClCl: reverse of the chlorination of a saturated carbon | 134.7 | 132.7 | -23.2
- CC(C)C1CCCCC1(N)Cl + hydrogen chloride, Cl -> CC(C)C1CCCCC1N + chlorine, ClCl: reverse of the chlorination of a saturated carbon | 149.1 | 144.2 | -25.3
- ethane, CC + CCC1CCCCC1N -> CC(C)C1CCCCC1N + methane, C: reverse of the exchange of groups with methane | -14.4 | -9.9 | 1.7
- NC(=O)C(O)C(=O)OCC1CC1 -> N#CC(O)C(=O)OCC1CC1 + water, O: reverse of the addition of water to the C≡N bond | 101.5 | 51.3 | -9.0
- N#CC(O)C(=O)OC(Cl)C1CC1 + hydrogen chloride, Cl -> N#CC(O)C(=O)OCC1CC1 + chlorine, ClCl: reverse of the chlorination of a saturated carbon | 120.4 | 117.3 | -20.6
- N#CC(O)C(=O)OCC1(Cl)CC1 + hydrogen chloride, Cl -> N#CC(O)C(=O)OCC1CC1 + chlorine, ClCl: reverse of the chlorination of a saturated carbon | 117.9 | 114.0 | -20.0
- CCCCOC(=O)C(O)C#N -> N#CC(O)C(=O)OCC1CC1 + hydrogen, [H][H]: reverse of the opening of the three-membered ring with hydrogen | 152.4 | 119.6 | -21.0
- C=Cc1cccc(C(CC(=O)O)=NC)c1 + water, O -> C=Cc1cccc(C(=O)CC(=O)O)c1 + methylamine, CN: reverse of the imine formation with methylamine | 8.5 | 3.0 | -0.5
- C=Cc1cc(C(=O)CC(=O)O)ccc1[N+](=O)[O-] + water, O -> C=Cc1cccc(C(=O)CC(=O)O)c1 + nitric acid, O[N+](=O)[O-]: reverse of the nitration of the aromatic ring with nitric acid | 103.8 | 96.9 | -17.0
- C=Cc1cccc(C=O)c1 + propionic acid, CCC(=O)O -> C=Cc1cccc(C(=O)CC(=O)O)c1 + methane, C: reverse of the exchange of groups with methane | -23.9 | -11.3 | 2.0
- O=C(O)CC(=O)c1cccc(CCBr)c1 -> C=Cc1cccc(C(=O)CC(=O)O)c1 + hydrogen bromide, Br: reverse of the addition of hydrogen bromide to the C=C bond | 61.7 | 16.6 | -2.9